Computed deprotonation enthalpies (isolated molecules, 298.15 K, machine-learned potential, ±2 kJ/mol):

C#Cc1ccc(F)s1

| ion formed | atom | deprotonation enthalpy (kJ/mol) |
| --- | --- | --- |
| [C-]#Cc1ccc(F)s1 | C | 1529 |

NC(=O)CC=NCC(F)(F)F

| ion formed | atom | deprotonation enthalpy (kJ/mol) |
| --- | --- | --- |
| NC(=O)[CH-]C=NCC(F)(F)F | C | 1422 |
| [NH-]C(=O)CC=NCC(F)(F)F | N | 1470 |

CCNCC(=O)OC

| ion formed | atom | deprotonation enthalpy (kJ/mol) |
| --- | --- | --- |
| CCN[CH-]C(=O)OC | C | 1551 |
| CC[N-]CC(=O)OC | N | 1609 |

COC(=O)CC(O)C(N)O

| ion formed | atom | deprotonation enthalpy (kJ/mol) |
| --- | --- | --- |
| COC(=O)CC([O-])C(N)O | O | 1496 |
| COC(=O)[CH-]C(O)C(N)O | C | 1503 |
| COC(=O)CC(O)C(N)[O-] | O | 1506 |
| COC(=O)CC(O)C([NH-])O | N | 1568 |

C=CCC(O)CO

| ion formed | atom | deprotonation enthalpy (kJ/mol) |
| --- | --- | --- |
| C=CCC([O-])CO | O | 1514 |
| C=CCC(O)C[O-] | O | 1516 |

CC(=O)ON1CCN=N1

| ion formed | atom | deprotonation enthalpy (kJ/mol) |
| --- | --- | --- |
| [CH2-]C(=O)ON1CCN=N1 | C | 1511 |

NC(=O)c1ccncc1CO

| ion formed | atom | deprotonation enthalpy (kJ/mol) |
| --- | --- | --- |
| [NH-]C(=O)c1ccncc1CO | N | 1421 |

CC(=O)Nc1cc(C2CC2)[nH]n1

| ion formed | atom | deprotonation enthalpy (kJ/mol) |
| --- | --- | --- |
| CC(=O)Nc1cc(C2CC2)[n-]n1 | N | 1445 |
| CC(=O)[N-]c1cc(C2CC2)[nH]n1 | N | 1483 |
| [CH2-]C(=O)Nc1cc(C2CC2)[nH]n1 | C | 1557 |

O=C1CCC(Oc2ccccc2)N1

| ion formed | atom | deprotonation enthalpy (kJ/mol) |
| --- | --- | --- |
| O=C1CCC(Oc2ccccc2)[N-]1 | N | 1465 |
| O=C1[CH-]CC(Oc2ccccc2)N1 | C | 1549 |

CC(=O)Nc1cc(C(C)=O)cc(C#N)n1

| ion formed | atom | deprotonation enthalpy (kJ/mol) |
| --- | --- | --- |
| CC(=O)[N-]c1cc(C(C)=O)cc(C#N)n1 | N | 1401 |
| [CH2-]C(=O)c1cc(C#N)nc(NC(C)=O)c1 | C | 1446 |
| [CH2-]C(=O)Nc1cc(C(C)=O)cc(C#N)n1 | C | 1466 |